Computed electron affinities of radicals (gas phase, 298.15 K, ±0.5 kcal/mol):

| radical | anion | electron affinity (kcal/mol) |
| --- | --- | --- |
| CN1CCC(N(C)C)[CH]C1=O | CN1CCC(N(C)C)[CH-]C1=O | 36.4 |